Isomers, calculated (isolated molecules, 298.15 K):

**C9H12O (±0.2 kcal/mol)**

isomer	enthalpy above the lowest of these (kcal/mol)
C#C[C@H]1CCCC[C@@H]1C=O	0.0
C#C[C@H]1CCCC[C@H]1C=O	0.7

**C11H14O2 (±0.2 kcal/mol)**

isomer	enthalpy above the lowest of these (kcal/mol)
COC/C(C)=C/Oc1ccccc1	0.0
COC/C(C)=C\Oc1ccccc1	0.6

**C8H18Si (±0.19 kcal/mol)**

isomer	enthalpy above the lowest of these (kcal/mol)
CC(C)/C=C/[Si](C)(C)C	0.0
CC(C)/C=C\[Si](C)(C)C	1.4

**C5H6F3NO (±0.5 kcal/mol)**

isomer	enthalpy above the lowest of these (kcal/mol)
NC(=O)C/C=C/C(F)(F)F	0.0
N[C@H](C=O)/C=C/C(F)(F)F	22.9

**C11H11F3 (±0.2 kcal/mol)**

isomer	enthalpy above the lowest of these (kcal/mol)
Cc1cccc(/C=C/CC(F)(F)F)c1	0.0
Cc1cccc(/C=C\CC(F)(F)F)c1	1.5

**C6H8OS (±0.4 kcal/mol)**

isomer	enthalpy above the lowest of these (kcal/mol)
OCCc1cccs1	0.0
SCCc1ccco1	7.3
CSCc1ccco1	10.1
CC#CC[C@H](S)C=O	36.9
C#CCSCC(C)=O	37.1
CC#C[C@H](C=O)CS	37.4
CC#CCSCC=O	39.9
C#CCCOC(C)=S	41.5
C#C[C@H]1CO[C@@H](S)C1	42.3
C#CCCSCC=O	43.1
C#CCCC(=S)OC	44.1
C#C[C@H]1C[C@@H](S)CO1	45.8

**C13H19N7O3 (±0.3 kcal/mol)**

isomer	enthalpy above the lowest of these (kcal/mol)
COC(=O)N(C(C)=O)[C@H]1C[C@H]2CCN[C@@H](/N=N/c3cnn[nH]3)[C@H]21	0.0
COC(=O)N(C(C)=O)[C@H]1C[C@H]2CCN[C@@H](/N=N/c3cnn[nH]3)[C@@H]21	8.5
COC(=O)N(C(C)=O)[C@H]1C[C@@H]2CCN[C@H](/N=N/c3cnn[nH]3)[C@H]21	11.7

**C8H12O (±0.19 kcal/mol)**

isomer	enthalpy above the lowest of these (kcal/mol)
C=CCO/C=C\C1CC1	0.0
C=CCO/C=C/C1CC1	0.3